Effects of one substituent (computed, isolated molecules, 298.15 K, ±0.5 kcal/mol):

Bond dissociation enthalpy:

| substituent | molecule | product | bond dissociation enthalpy (kcal/mol) |
| --- | --- | --- | --- |
| vinyl | C=Cc1ccc(C(=O)N=[N+]=[N-])cc1 | C=Cc1[c]cc(C(=O)N=[N+]=[N-])cc1 + [H] | 112.5 |
| phenyl | [N-]=[N+]=NC(=O)c1ccc(-c2ccccc2)cc1 | [N-]=[N+]=NC(=O)c1c[c]c(-c2ccccc2)cc1 + [H] | 112.9 |
| methyl | Cc1ccc(C(=O)N=[N+]=[N-])cc1 | Cc1[c]cc(C(=O)N=[N+]=[N-])cc1 + [H] | 113.0 |
| H | azidocarbonylbenzene ([N-]=[N+]=NC(=O)c1ccccc1) | [N-]=[N+]=NC(=O)c1c[c]ccc1 + [H] | 113.1 |
| acetamido | CC(=O)Nc1ccc(C(=O)N=[N+]=[N-])cc1 | CC(=O)Nc1[c]cc(C(=O)N=[N+]=[N-])cc1 + [H] | 113.3 |
| hydroxy | [N-]=[N+]=NC(=O)c1ccc(O)cc1 | [N-]=[N+]=NC(=O)c1c[c]c(O)cc1 + [H] | 113.7 |
| formyl | [N-]=[N+]=NC(=O)c1ccc(C=O)cc1 | [N-]=[N+]=NC(=O)c1c[c]c(C=O)cc1 + [H] | 113.7 |
| acetoxy | CC(=O)Oc1ccc(C(=O)N=[N+]=[N-])cc1 | CC(=O)Oc1[c]cc(C(=O)N=[N+]=[N-])cc1 + [H] | 115.1 |

| substituent | molecule | product | bond dissociation enthalpy (kcal/mol) |
| --- | --- | --- | --- |
| carboxy | O=C(O)C(=O)CC1CO1 | O=C(O)C(=O)[CH]C1CO1 + [H] | 88.5 |
| H | O=CCC1CO1 | O=C[CH]C1CO1 + [H] | 89.6 |
| vinyl | C=CC(=O)CC1CO1 | C=CC(=O)[CH]C1CO1 + [H] | 90.2 |
| propargyl | C#CCC(=O)CC1CO1 | C#CCC(=O)[CH]C1CO1 + [H] | 90.2 |
| allyl | C=CCC(=O)CC1CO1 | C=CCC(=O)[CH]C1CO1 + [H] | 90.7 |
| mercapto | O=C(S)CC1CO1 | O=C(S)[CH]C1CO1 + [H] | 91.5 |
| bromo | O=C(Br)CC1CO1 | O=C(Br)[CH]C1CO1 + [H] | 91.7 |
| phenoxy | O=C(CC1CO1)Oc1ccccc1 | O=C([CH]C1CO1)Oc1ccccc1 + [H] | 92.5 |

Deprotonation enthalpy:

| substituent | molecule | product | deprotonation enthalpy (kcal/mol) |
| --- | --- | --- | --- |
| acetyl | CC(=O)CC(=O)NCC(C)C | CC(=O)[CH-]C(=O)NCC(C)C | 340.4 |
| carboxy | CC(C)CNC(=O)CC(=O)O | CC(C)CNC(=O)[CH-]C(=O)O | 341.0 |
| cyano | CC(C)CNC(=O)CC#N | CC(C)CNC(=O)[CH-]C#N | 344.3 |
| carbamoyl | CC(C)CNC(=O)CC(N)=O | CC(C)CNC(=O)[CH-]C(N)=O | 348.1 |
| phenyl | CC(C)CNC(=O)Cc1ccccc1 | CC(C)CNC(=O)[CH-]c1ccccc1 | 360.7 |
| mercapto | CC(C)CNC(=O)CS | CC(C)CNC(=O)[CH-]S | 361.9 |
| methylthio | CSCC(=O)NCC(C)C | CS[CH-]C(=O)NCC(C)C | 363.3 |
| acetamido | CC(=O)NCC(=O)NCC(C)C | CC(=O)N[CH-]C(=O)NCC(C)C | 365.3 |
| benzyl | CC(C)CNC(=O)CCc1ccccc1 | CC(C)CNC(=O)[CH-]Cc1ccccc1 | 371.6 |
| propargyl | C#CCCC(=O)NCC(C)C | C#CC[CH-]C(=O)NCC(C)C | 372.2 |
| tert-butyl | CC(C)CNC(=O)CC(C)(C)C | CC(C)CNC(=O)[CH-]C(C)(C)C | 373.2 |
| ethyl | CCCC(=O)NCC(C)C | CC[CH-]C(=O)NCC(C)C | 375.3 |